# Enthalpies of homolysis, computed (gas phase, 298.15 K, some bonds left out, from a machine-learned potential, ±2 kJ/mol)

## Nc1ccc(CC(=O)OO[N+](=O)[O-])cc1

| bond | radicals formed | enthalpy of homolysis (kJ/mol) |
| --- | --- | --- |
| C-N | [NH2] + O=C(Cc1cc[c]cc1)OO[N+](=O)[O-] | 439 |
| C-C | Nc1cc[c]cc1 + [CH2]C(=O)OO[N+](=O)[O-] | 420 |
| O-O | Nc1ccc(CC([O])=O)cc1 + [O][N+](=O)[O-] | 126 |
| N-H | [NH]c1ccc(CC(=O)OO[N+](=O)[O-])cc1 + [H] | 383 |
| C-H | Nc1[c]cc(CC(=O)OO[N+](=O)[O-])cc1 + [H] | 475 |
| C-H | Nc1c[c]c(CC(=O)OO[N+](=O)[O-])cc1 + [H] | 472 |
| C-H | Nc1ccc([CH]C(=O)OO[N+](=O)[O-])cc1 + [H] | 339 |
| N-O | Nc1ccc(CC(=O)O[O])cc1 + O=[N+][O-] | 121 |

## O=C(CB(O)O)OO[N+](=O)[O-]

| bond | radicals formed | enthalpy of homolysis (kJ/mol) |
| --- | --- | --- |
| C-B | [CH2]C(=O)OO[N+](=O)[O-] + O[B]O | 436 |
| B-O | O=C(C[B]O)OO[N+](=O)[O-] + [OH] | 629 |
| O-O | [O]C(=O)CB(O)O + [O][N+](=O)[O-] | 127 |
| C-H | O=C([CH]B(O)O)OO[N+](=O)[O-] + [H] | 405 |
| O-H | [O]B(O)CC(=O)OO[N+](=O)[O-] + [H] | 489 |
| N-O | [O]OC(=O)CB(O)O + O=[N+][O-] | 120 |

## O=C(CBr)OO[N+](=O)[O-]

| bond | radicals formed | enthalpy of homolysis (kJ/mol) |
| --- | --- | --- |
| C-Br | [CH2]C(=O)OO[N+](=O)[O-] + [Br] | 257 |
| O-O | [O]C(=O)CBr + [O][N+](=O)[O-] | 122 |
| C-H | O=C([CH]Br)OO[N+](=O)[O-] + [H] | 388 |
| N-O | [O]OC(=O)CBr + O=[N+][O-] | 119 |

## O=C(CCCl)OO[N+](=O)[O-]

| bond | radicals formed | enthalpy of homolysis (kJ/mol) |
| --- | --- | --- |
| C-C | [CH2]C(=O)OO[N+](=O)[O-] + [CH2]Cl | 352 |
| C-Cl | [CH2]CC(=O)OO[N+](=O)[O-] + [Cl] | 350 |
| O-O | [O]C(=O)CCCl + [O][N+](=O)[O-] | 129 |
| C-H | O=C([CH]CCl)OO[N+](=O)[O-] + [H] | 400 |
| C-H | O=C(C[CH]Cl)OO[N+](=O)[O-] + [H] | 411 |
| N-O | [O]OC(=O)CCCl + O=[N+][O-] | 120 |

## O=C(CCF)OO[N+](=O)[O-]

| bond | radicals formed | enthalpy of homolysis (kJ/mol) |
| --- | --- | --- |
| C-C | [CH2]C(=O)OO[N+](=O)[O-] + [CH2]F | 367 |
| C-F | [CH2]CC(=O)OO[N+](=O)[O-] + [F] | 468 |
| O-O | [O]C(=O)CCF + [O][N+](=O)[O-] | 129 |
| C-H | O=C([CH]CF)OO[N+](=O)[O-] + [H] | 403 |
| C-H | O=C(C[CH]F)OO[N+](=O)[O-] + [H] | 422 |
| N-O | [O]OC(=O)CCF + O=[N+][O-] | 120 |

## O=C(CCO)OO[N+](=O)[O-]

| bond | radicals formed | enthalpy of homolysis (kJ/mol) |
| --- | --- | --- |
| C-C | [CH2]C(=O)OO[N+](=O)[O-] + [CH2]O | 356 |
| C-O | [CH2]CC(=O)OO[N+](=O)[O-] + [OH] | 401 |
| O-O | [O]C(=O)CCO + [O][N+](=O)[O-] | 131 |
| C-H | O=C([CH]CO)OO[N+](=O)[O-] + [H] | 405 |
| C-H | O=C(C[CH]O)OO[N+](=O)[O-] + [H] | 400 |
| O-H | [O]CCC(=O)OO[N+](=O)[O-] + [H] | 450 |
| N-O | [O]OC(=O)CCO + O=[N+][O-] | 120 |

## O=C(COc1ccccc1)OO[N+](=O)[O-]

| bond | radicals formed | enthalpy of homolysis (kJ/mol) |
| --- | --- | --- |
| C-O | [CH2]C(=O)OO[N+](=O)[O-] + [O]c1ccccc1 | 247 |
| C-O | [O]CC(=O)OO[N+](=O)[O-] + [c]1ccccc1 | 431 |
| O-O | [O]C(=O)COc1ccccc1 + [O][N+](=O)[O-] | 128 |
| C-H | O=C([CH]Oc1ccccc1)OO[N+](=O)[O-] + [H] | 370 |
| C-H | O=C(COc1[c]cccc1)OO[N+](=O)[O-] + [H] | 471 |
| C-H | O=C(COc1c[c]ccc1)OO[N+](=O)[O-] + [H] | 472 |
| C-H | O=C(COc1cc[c]cc1)OO[N+](=O)[O-] + [H] | 476 |
| N-O | [O]OC(=O)COc1ccccc1 + O=[N+][O-] | 120 |

## O=C(CS)OO[N+](=O)[O-]

| bond | radicals formed | enthalpy of homolysis (kJ/mol) |
| --- | --- | --- |
| C-S | [CH2]C(=O)OO[N+](=O)[O-] + [SH] | 287 |
| O-O | [O]C(=O)CS + [O][N+](=O)[O-] | 124 |
| C-H | O=C([CH]S)OO[N+](=O)[O-] + [H] | 350 |
| S-H | O=C(C[S])OO[N+](=O)[O-] + [H] | 369 |
| N-O | [O]OC(=O)CS + O=[N+][O-] | 120 |